## Computed bonds broken and formed (isolated molecules, 298.15 K, bond dissociation enthalpies in kcal/mol, from a machine-learned potential, ±0.5 kcal/mol)

C#CCCC(=O)O + Br (hydrogen bromide) -> C#CC(Br)CC(=O)O + [H][H] (hydrogen): ΔH 16.3 kcal/mol
  broken: C-H in C#CCCC(=O)O 89.7, Br-H in Br (hydrogen bromide) 87.2
  formed: C-Br in C#CC(Br)CC(=O)O 56.5, H-H in [H][H] (hydrogen) 104.1